# Bond strengths, calculated (gas phase, 298.15 K, some bonds left out, machine-learned potential, ±2 kJ/mol)

## C=CC=C(C(=O)[Si](C)(C)C)c1ccc(OC)cc1

bond: radicals formed; bond dissociation enthalpy (kJ/mol)
C-C: vinyl radical ([CH]=C) + [CH]=C(C(=O)[Si](C)(C)C)c1ccc(OC)cc1; 487.5
C-C: C=CC=[C]C(=O)[Si](C)(C)C + COc1cc[c]cc1; 482.5
C-H: C=CC=C(C(=O)[Si](C)(C)C)c1[c]cc(OC)cc1 + hydrogen atom ([H]); 471.3
C-H: C=CC=C(C(=O)[Si](C)(C)C)c1c[c]c(OC)cc1 + hydrogen atom ([H]); 470.6
C-H: [CH]=CC=C(C(=O)[Si](C)(C)C)c1ccc(OC)cc1 + hydrogen atom ([H]); 468.4
C-H: C=C[C]=C(C(=O)[Si](C)(C)C)c1ccc(OC)cc1 + hydrogen atom ([H]); 452.1
C-O: C=CC=C(C(=O)[Si](C)(C)C)c1cc[c]cc1 + methoxy radical (C[O]); 427.7
C-H: [CH2][Si](C)(C)C(=O)C(=CC=C)c1ccc(OC)cc1 + hydrogen atom ([H]); 421.4
C-H: [CH2]Oc1ccc(C(=CC=C)C(=O)[Si](C)(C)C)cc1 + hydrogen atom ([H]); 408.9
C-H: C=[C]C=C(C(=O)[Si](C)(C)C)c1ccc(OC)cc1 + hydrogen atom ([H]); 396.2
C-Si: C=CC=C(C(=O)[Si](C)C)c1ccc(OC)cc1 + methyl radical ([CH3]); 370.8
C-C: C=CC=[C]c1ccc(OC)cc1 + C[Si](C)(C)[C]=O; 335.9
C-Si: C=CC=C([C]=O)c1ccc(OC)cc1 + C[Si](C)C; 318.2
C-O: C=CC=C(C(=O)[Si](C)(C)C)c1ccc([O])cc1 + methyl radical ([CH3]); 265.5

## N#CCC1NC1c1cccs1

C-H: N#CCC1NC1c1cc[c]s1 + hydrogen atom ([H]); 492.2
C-C: [C]#N + [CH2]C1NC1c1cccs1; 491.6
C-H: N#CCC1NC1c1[c]ccs1 + hydrogen atom ([H]); 484.9
C-H: N#CCC1NC1c1c[c]cs1 + hydrogen atom ([H]); 483.3
C-C: N#CCC1[CH]N1 + [c]1cccs1; 482.0
C-H: N#CC[C]1NC1c1cccs1 + hydrogen atom ([H]); 439.2
N-H: N#CCC1[N]C1c1cccs1 + hydrogen atom ([H]); 406.5
C-H: N#CCC1N[C]1c1cccs1 + hydrogen atom ([H]); 398.7
C-C: [CH2]C#N + [CH]1NC1c1cccs1; 378.3
C-H: N#C[CH]C1NC1c1cccs1 + hydrogen atom ([H]); 377.5

## COc1ccncc1C(O)(NN)Sc1nncs1

C-H: COc1[c]cncc1C(O)(NN)Sc1nncs1 + hydrogen atom ([H]); 473.2
C-H: COc1ccncc1C(O)(NN)Sc1nn[c]s1 + hydrogen atom ([H]); 469.5
C-H: COc1ccn[c]c1C(O)(NN)Sc1nncs1 + hydrogen atom ([H]); 455.9
C-H: COc1c[c]ncc1C(O)(NN)Sc1nncs1 + hydrogen atom ([H]); 448.6
C-O: methoxy radical (C[O]) + NNC(O)(Sc1nncs1)c1[c]ccnc1; 430.1
C-H: [CH2]Oc1ccncc1C(O)(NN)Sc1nncs1 + hydrogen atom ([H]); 414.3
C-C: COc1[c]cncc1 + NN[C](O)Sc1nncs1; 411.4
C-S: COc1ccncc1C(O)([S])NN + [c]1nncs1; 396.8
C-O: COc1ccncc1[C](NN)Sc1nncs1 + hydroxyl radical ([OH]); 377.2
N-H: COc1ccncc1C(O)(N[NH])Sc1nncs1 + hydrogen atom ([H]); 359.7
N-H: COc1ccncc1C(O)([N]N)Sc1nncs1 + hydrogen atom ([H]); 358.0
C-N: COc1ccncc1[C](O)Sc1nncs1 + [NH]N; 257.4
C-S: COc1ccncc1[C](O)NN + [S]c1nncs1; 246.3

## C=CC=C(Oc1ccccc1)C(=O)S(C)=O

C-C: vinyl radical ([CH]=C) + [CH]=C(Oc1ccccc1)C(=O)S(C)=O; 501.9
C-H: C=CC=C(Oc1cc[c]cc1)C(=O)S(C)=O + hydrogen atom ([H]); 475.5
C-H: C=CC=C(Oc1[c]cccc1)C(=O)S(C)=O + hydrogen atom ([H]); 474.1
C-H: C=CC=C(Oc1c[c]ccc1)C(=O)S(C)=O + hydrogen atom ([H]); 471.2
C-H: [CH]=CC=C(Oc1ccccc1)C(=O)S(C)=O + hydrogen atom ([H]); 469.8
C-H: C=C[C]=C(Oc1ccccc1)C(=O)S(C)=O + hydrogen atom ([H]); 443.0
C-H: [CH2]S(=O)C(=O)C(=CC=C)Oc1ccccc1 + hydrogen atom ([H]); 419.9
C-H: C=[C]C=C(Oc1ccccc1)C(=O)S(C)=O + hydrogen atom ([H]); 403.5
C-O: C=CC=[C]C(=O)S(C)=O + phenoxy radical ([O]c1ccccc1); 317.4
C-O: C=CC=C([O])C(=O)S(C)=O + phenyl radical ([c]1ccccc1); 314.4
C-S: C=CC=C(Oc1ccccc1)C(=O)[S]=O + methyl radical ([CH3]); 224.0
C-S: C=CC=C([C]=O)Oc1ccccc1 + C[S]=O; 183.9

## CC(=O)CC1(C)OCCO1

C-H: [CH2]C1(CC(C)=O)OCCO1 + hydrogen atom ([H]); 434.2
C-H: [CH2]C(=O)CC1(C)OCCO1 + hydrogen atom ([H]); 402.2
C-H: CC(=O)[CH]C1(C)OCCO1 + hydrogen atom ([H]); 402.0
C-H: CC(=O)CC1(C)O[CH]CO1 + hydrogen atom ([H]); 398.3
C-C: CC(=O)C[C]1OCCO1 + methyl radical ([CH3]); 363.6
C-C: acetyl radical (C[C]=O) + [CH2]C1(C)OCCO1; 355.6
C-C: methyl radical ([CH3]) + CC1(C[C]=O)OCCO1; 352.7
C-C: [CH2]C(C)=O + C[C]1OCCO1; 333.9

## CC(CN)P(C)C

N-H: CC(C[NH])P(C)C + hydrogen atom ([H]); 417.6
C-H: [CH2]C(CN)P(C)C + hydrogen atom ([H]); 416.2
C-H: [CH2]P(C)C(C)CN + hydrogen atom ([H]); 405.1
C-H: C[C](CN)P(C)C + hydrogen atom ([H]); 392.8
C-H: CC([CH]N)P(C)C + hydrogen atom ([H]); 380.5
C-C: methyl radical ([CH3]) + CP(C)[CH]CN; 350.3
C-N: [CH2]C(C)P(C)C + amino radical ([NH2]); 350.1
C-C: C[CH]P(C)C + [CH2]N; 319.3
C-P: C[P]C(C)CN + methyl radical ([CH3]); 309.3
C-P: C[CH]CN + C[P]C; 295.2